Computed positions (Å), a relaxed molecule. Atoms in the order of the SMILES, hydrogens last

Positions:
C1 -1.58 0.68 -1.32
S2 -1.66 0.64 0.44
O3 -2.44 -0.51 0.82
O4 -2.06 1.93 0.91
C5 0.03 0.34 0.98
C6 0.97 1.51 0.67
C7 1.88 1.03 -0.48
C8 1.68 -0.45 -0.48
C9 0.67 -0.85 0.30
C10 0.21 -2.27 0.48
O11 -0.93 -2.58 -0.32
H12 -1.24 -0.29 -1.68
H13 -2.59 0.89 -1.65
H14 -0.91 1.48 -1.63
H15 -0.13 0.19 2.05
H16 0.43 2.43 0.45
H17 1.58 1.70 1.55
H18 1.58 1.46 -1.45
H19 2.92 1.32 -0.33
H20 2.28 -1.13 -1.07
H21 0.00 -2.47 1.53
H22 1.00 -2.94 0.15
H23 -1.68 -2.12 0.07

Bonds of each atom but hydrogen, with their lengths:
C1: S2 1.76, H12 1.09, H13 1.08, H14 1.09
S2: C1 1.76, O3 1.44, O4 1.43, C5 1.80
O3: S2 1.44
O4: S2 1.43
C5: S2 1.80, C6 1.53, C9 1.51, H15 1.09
C6: C5 1.53, C7 1.54, H16 1.09, H17 1.09
C7: C6 1.54, C8 1.49, H18 1.10, H19 1.09
C8: C7 1.49, C9 1.34, H20 1.08
C9: C5 1.51, C8 1.34, C10 1.50
C10: C9 1.50, O11 1.43, H21 1.09, H22 1.09
O11: C10 1.43, H23 0.96

Double bonds: S2=O3, S2=O4, C8=C9

SMILES: CS(=O)(=O)[C@@H]1CCC=C1CO